Electron affinities of radicals, calculated (isolated molecules, 298.15 K, from a machine-learned potential, ±0.03 eV):

radical: anion | electron affinity (eV)
- CC(=O)[N]c1cc([N+](=O)[O-])ccc1O: CC(=O)[N-]c1cc([N+](=O)[O-])ccc1O | 3.589
- CC(=O)Nc1cc([N+](=O)[O-])ccc1[O]: CC(=O)Nc1cc([N+](=O)[O-])ccc1[O-] | 3.349